# Calculated reaction enthalpies from bond strengths (isolated molecules, 298.15 K, bond dissociation enthalpies in kcal/mol, ±0.6 kcal/mol)

CS(=O)(=O)N1CCOC(c2ccccc2)C1 + hydrogen ([H][H]) → benzene (c1ccccc1) + CS(=O)(=O)N1CCOCC1
Broken: C-C in CS(=O)(=O)N1CCOC(c2ccccc2)C1 102.4, H-H in hydrogen ([H][H]) 104.1
Formed: C-H in benzene (c1ccccc1) 112.6, C-H in CS(=O)(=O)N1CCOCC1 97.9
ΔH = 206.5 - 210.5 = -4.0 kcal/mol

CSC1CN(C(C)(C)C)CCO1 + chlorine (ClCl) → CC(C)(C)N1CCOC(SCCl)C1 + hydrogen chloride (Cl)
Broken: C-H in CSC1CN(C(C)(C)C)CCO1 94.8, Cl-Cl in chlorine (ClCl) 57.8
Formed: C-Cl in CC(C)(C)N1CCOC(SCCl)C1 78.4, H-Cl in hydrogen chloride (Cl) 103.0
ΔH = 152.6 - 181.4 = -28.8 kcal/mol